Computed effects of one substituent (gas phase, 298.15 K, ±3 kJ/mol)

Addition of methanol to the carbonyl group with CO

substituent	molecule	product	reaction enthalpy (kJ/mol)
cyano	COC(=O)CC(=O)c1cccc(C#N)c1	COC(=O)CC(O)(OC)c1cccc(C#N)c1	-56.6
bromo	COC(=O)CC(=O)c1cccc(Br)c1	COC(=O)CC(O)(OC)c1cccc(Br)c1	-52.9
ethynyl	C#Cc1cccc(C(=O)CC(=O)OC)c1	C#Cc1cccc(C(O)(CC(=O)OC)OC)c1	-52.4
fluoro	COC(=O)CC(=O)c1cccc(F)c1	COC(=O)CC(O)(OC)c1cccc(F)c1	-52.4
ethyl	CCc1cccc(C(=O)CC(=O)OC)c1	CCc1cccc(C(O)(CC(=O)OC)OC)c1	-48.0
methoxy	COC(=O)CC(=O)c1cccc(OC)c1	COC(=O)CC(O)(OC)c1cccc(OC)c1	-47.6
mercapto	COC(=O)CC(=O)c1cccc(S)c1	COC(=O)CC(O)(OC)c1cccc(S)c1	-42.2
tert-butyl	COC(=O)CC(=O)c1cccc(C(C)(C)C)c1	COC(=O)CC(O)(OC)c1cccc(C(C)(C)C)c1	-37.5

Bond dissociation enthalpy

substituent	molecule	product	bond dissociation enthalpy (kJ/mol)
cyclopropyl	COC(=O)CNC(=O)C(N)C1CC1	COC(=O)C[NH] + NC([C]=O)C1CC1	413.1
aminomethyl	COC(=O)CNC(=O)C(N)CN	COC(=O)C[NH] + NCC(N)[C]=O	413.1
hydroxymethyl	COC(=O)CNC(=O)C(N)CO	COC(=O)C[NH] + NC([C]=O)CO	416.6
dimethylamino	COC(=O)CNC(=O)C(N)N(C)C	COC(=O)C[NH] + CN(C)C(N)[C]=O	419.3
bromo	COC(=O)CNC(=O)C(N)Br	COC(=O)C[NH] + NC(Br)[C]=O	420.3
cyano	COC(=O)CNC(=O)C(N)C#N	COC(=O)C[NH] + N#CC(N)[C]=O	420.5
hydroxy	COC(=O)CNC(=O)C(N)O	COC(=O)C[NH] + NC(O)[C]=O	431.6
carboxy	COC(=O)CNC(=O)C(N)C(=O)O	COC(=O)C[NH] + NC([C]=O)C(=O)O	432.4

substituent	molecule	product	bond dissociation enthalpy (kJ/mol)
H	CC(=N)OCN(C)C	CC(=N)O[CH]N(C)C + [H]	402.0
dimethylamino	CN(C)COC(=N)CN(C)C	CN(C)[CH]OC(=N)CN(C)C + [H]	402.2
2-furyl	CN(C)COC(=N)Cc1ccco1	CN(C)[CH]OC(=N)Cc1ccco1 + [H]	402.8
fluoro	CN(C)COC(=N)CF	CN(C)[CH]OC(=N)CF + [H]	403.3
nitro	CN(C)COC(=N)C[N+](=O)[O-]	CN(C)[CH]OC(=N)C[N+](=O)[O-] + [H]	404.2
allyl	C=CCCC(=N)OCN(C)C	C=CCCC(=N)O[CH]N(C)C + [H]	404.6
benzyl	CN(C)COC(=N)CCc1ccccc1	CN(C)[CH]OC(=N)CCc1ccccc1 + [H]	405.6
dimethylphosphino	CN(C)COC(=N)CP(C)C	CN(C)[CH]OC(=N)CP(C)C + [H]	406.0